# Tautomeric equilibria, computed (isolated molecules, 298.15 K, ±2 kJ/mol)

| tautomer A | tautomer B | ΔH (A to B) (kJ/mol) | ΔG (A to B) (kJ/mol) |
| --- | --- | --- | --- |
| C=C(O)OC1CN(N)CCO1 | CC(=O)OC1CN(N)CCO1 | -104 | -108 |
| C=C(O)ON1CCOC(OC(C)=O)C1 | CC(=O)OC1CN(OC(C)=O)CCO1 | -97 | -101 |
| C=C(O)OC1CN(OC(=C)O)CCO1 | CC(=O)OC1CN(OC(C)=O)CCO1 | -200 | -207 |
| C=C(O)OC1CN(OC(C)=O)CCO1 | CC(=O)OC1CN(OC(C)=O)CCO1 | -102 | -107 |
| C=C(O)OC1CN(S(C)(=O)=O)CCO1 | CC(=O)OC1CN(S(C)(=O)=O)CCO1 | -104 | -108 |
| C=C(O)OC1CN(S)CCO1 | CC(=O)OC1CN(S)CCO1 | -107 | -109 |
| C=C(O)OC1CN([N+](=O)[O-])CCO1 | CC(=O)OC1CN([N+](=O)[O-])CCO1 | -102 | -105 |
| C=C(O)OC1CN(c2ccccc2)CCO1 | CC(=O)OC1CN(c2ccccc2)CCO1 | -107 | -110 |
| C=C(O)ON1CCOC(C#N)C1 | CC(=O)ON1CCOC(C#N)C1 | -95 | -99 |
| C=C(O)ON1CCOC(C(C)=O)C1 | CC(=O)ON1CCOC(C(C)=O)C1 | -100 | -104 |
| C=C(O)ON1CCOC(=C(C)O)C1 | CC(=O)ON1CCOC(C(C)=O)C1 | -130 | -134 |
| CC(=O)ON1CCOC(=C(C)O)C1 | CC(=O)ON1CCOC(C(C)=O)C1 | -39 | -39 |
| C=C(O)C1CN(OC(C)=O)CCO1 | CC(=O)ON1CCOC(C(C)=O)C1 | -48 | -49 |
| C=C(O)ON1CCOC(C)C1 | CC(=O)ON1CCOC(C)C1 | -100 | -104 |
| C=C(O)ON1CCOC(C2CC2)C1 | CC(=O)ON1CCOC(C2CC2)C1 | -100 | -102 |
| C=C(O)ON1CCOC(=CO)C1 | CC(=O)ON1CCOC(C=O)C1 | -117 | -123 |
| C=C(O)ON1CCOC(C=O)C1 | CC(=O)ON1CCOC(C=O)C1 | -99 | -102 |
| CC(=O)ON1CCOC(=CO)C1 | CC(=O)ON1CCOC(C=O)C1 | -22 | -24 |
| C=C(O)ON1CCOC(CN)C1 | CC(=O)ON1CCOC(CN)C1 | -96 | -101 |